## Effects of one substituent (computed, gas phase, 298.15 K, ±0.5 kcal/mol)

### Addition of methanol to the carbonyl group with CO

substituent: molecule; product; reaction enthalpy (kcal/mol)
- H: NCC=O; COC(O)CN; -14.6
- carboxy: NCC(=O)C(=O)O; COC(O)(CN)C(=O)O; -14.2
- chloromethyl: NCC(=O)CCl; COC(O)(CN)CCl; -13.8
- allyl: C=CCC(=O)CN; C=CCC(O)(CN)OC; -12.7
- methyl: CC(=O)CN; COC(C)(O)CN; -11.9
- cyclopropyl: NCC(=O)C1CC1; COC(O)(CN)C1CC1; -9.8
- phenyl: NCC(=O)c1ccccc1; COC(O)(CN)c1ccccc1; -8.5

### Bond dissociation enthalpy

substituent: molecule; product; bond dissociation enthalpy (kcal/mol)
- dimethylamino: CCCOC(=O)c1cccc(N(C)C)c1; CCCOC(=O)c1c[c]cc(N(C)C)c1 + [H]; 112.4
- amino: CCCOC(=O)c1cccc(N)c1; CCCOC(=O)c1c[c]cc(N)c1 + [H]; 112.7
- isopropyl: CCCOC(=O)c1cccc(C(C)C)c1; CCCOC(=O)c1c[c]cc(C(C)C)c1 + [H]; 112.7
- ethyl: CCCOC(=O)c1cccc(CC)c1; CCCOC(=O)c1c[c]cc(CC)c1 + [H]; 112.7
- hydroxymethyl: CCCOC(=O)c1cccc(CO)c1; CCCOC(=O)c1c[c]cc(CO)c1 + [H]; 112.8
- H: CCCOC(=O)c1ccccc1; CCCOC(=O)c1c[c]ccc1 + [H]; 112.9
- hydroxy: CCCOC(=O)c1cccc(O)c1; CCCOC(=O)c1c[c]cc(O)c1 + [H]; 113.0
- carbamoyl: CCCOC(=O)c1cccc(C(N)=O)c1; CCCOC(=O)c1c[c]cc(C(N)=O)c1 + [H]; 113.1
- formyl: CCCOC(=O)c1cccc(C=O)c1; CCCOC(=O)c1c[c]cc(C=O)c1 + [H]; 113.1
- ethynyl: C#Cc1cccc(C(=O)OCCC)c1; C#Cc1c[c]cc(C(=O)OCCC)c1 + [H]; 113.2
- fluoro: CCCOC(=O)c1cccc(F)c1; CCCOC(=O)c1c[c]cc(F)c1 + [H]; 113.3
- trifluoromethyl: CCCOC(=O)c1cccc(C(F)(F)F)c1; CCCOC(=O)c1c[c]cc(C(F)(F)F)c1 + [H]; 113.6